Bond dissociation enthalpy by substituent, computed (isolated molecules, 298.15 K, ±0.5 kcal/mol)

| substituent | molecule | product | bond dissociation enthalpy (kcal/mol) |
| --- | --- | --- | --- |
| methyl | Cc1ccc(CCl)cc1 | Cc1[c]cc(CCl)cc1 + [H] | 112.7 |
| methoxy | COc1ccc(CCl)cc1 | COc1[c]cc(CCl)cc1 + [H] | 112.7 |
| hydroxymethyl | OCc1ccc(CCl)cc1 | OCc1[c]cc(CCl)cc1 + [H] | 112.8 |
| allyl | C=CCc1ccc(CCl)cc1 | C=CCc1[c]cc(CCl)cc1 + [H] | 112.9 |
| amino | Nc1ccc(CCl)cc1 | Nc1[c]cc(CCl)cc1 + [H] | 113.4 |
| acetoxy | CC(=O)Oc1ccc(CCl)cc1 | CC(=O)Oc1[c]cc(CCl)cc1 + [H] | 113.8 |
| trifluoromethyl | FC(F)(F)c1ccc(CCl)cc1 | FC(F)(F)c1[c]cc(CCl)cc1 + [H] | 114.4 |
| nitro | O=[N+]([O-])c1ccc(CCl)cc1 | O=[N+]([O-])c1[c]cc(CCl)cc1 + [H] | 115.8 |

| substituent | molecule | product | bond dissociation enthalpy (kcal/mol) |
| --- | --- | --- | --- |
| dimethylamino | CN(C)c1ccc(Cc2ccccc2)cc1 | CN(C)c1c[c]c(Cc2ccccc2)cc1 + [H] | 112.1 |
| aminomethyl | NCc1ccc(Cc2ccccc2)cc1 | NCc1c[c]c(Cc2ccccc2)cc1 + [H] | 112.4 |
| methyl | Cc1ccc(Cc2ccccc2)cc1 | Cc1c[c]c(Cc2ccccc2)cc1 + [H] | 112.4 |
| acetyl | CC(=O)c1ccc(Cc2ccccc2)cc1 | CC(=O)c1c[c]c(Cc2ccccc2)cc1 + [H] | 112.6 |
| vinyl | C=Cc1ccc(Cc2ccccc2)cc1 | C=Cc1c[c]c(Cc2ccccc2)cc1 + [H] | 112.7 |
| ethynyl | C#Cc1ccc(Cc2ccccc2)cc1 | C#Cc1c[c]c(Cc2ccccc2)cc1 + [H] | 113.1 |
| trifluoromethyl | FC(F)(F)c1ccc(Cc2ccccc2)cc1 | FC(F)(F)c1c[c]c(Cc2ccccc2)cc1 + [H] | 113.1 |
| nitro | O=[N+]([O-])c1ccc(Cc2ccccc2)cc1 | O=[N+]([O-])c1c[c]c(Cc2ccccc2)cc1 + [H] | 113.3 |

| substituent | molecule | product | bond dissociation enthalpy (kcal/mol) |
| --- | --- | --- | --- |
| acetyl | C#CCOC(=O)C(N)C(C)=O | C#CCOC(=O)[C](N)C(C)=O + [H] | 70.8 |
| carbamoyl | C#CCOC(=O)C(N)C(N)=O | C#CCOC(=O)[C](N)C(N)=O + [H] | 70.9 |
| hydroxy | C#CCOC(=O)C(N)O | C#CCOC(=O)[C](N)O + [H] | 78.5 |
| ethyl | C#CCOC(=O)C(N)CC | C#CCOC(=O)[C](N)CC + [H] | 78.8 |
| H | C#CCOC(=O)CN | C#CCOC(=O)[CH]N + [H] | 80.8 |
| methoxy | C#CCOC(=O)C(N)OC | C#CCOC(=O)[C](N)OC + [H] | 81.5 |
| chloro | C#CCOC(=O)C(N)Cl | C#CCOC(=O)[C](N)Cl + [H] | 84.3 |
| fluoro | C#CCOC(=O)C(N)F | C#CCOC(=O)[C](N)F + [H] | 88.2 |